Enthalpies of isomers (computed, gas phase, 298.15 K):

C7H9BrO (±0.008 eV):

isomer: ΔH relative to the lowest isomer listed (eV)
- C#CC[C@H](Br)C[C@H]1CO1: 0.018
- C#CC[C@H](Br)C[C@@H]1CO1: 0.000

C12H19O3P (±0.03 eV):

- COc1ccc(COCOCP(C)C)cc1: 0.925
- COC(CP(C)C)(OC)Oc1ccccc1: 0.397
- COc1ccc([C@H](O)[C@H](O)CP(C)C)cc1: 0.000